Geometry, calculated (isolated molecules, Å, at the energy minimum):

19
C7H9NO2
C -0.6384 -1.4194 0.5583
H -0.0084 0.2874 -2.3941
H -1.0783 -1.7898 -1.5246
C 0.7107 0.9832 -0.5099
H 0.6366 -1.7078 -1.1645
C -0.2949 0.2093 -1.3418
H -0.5763 -2.4577 0.8736
H 1.7124 0.5932 -0.6953
N 2.1324 2.2228 2.3880
C 1.3563 1.6050 1.7954
C 0.3876 0.8645 0.9922
H -0.6036 1.2941 1.1563
H 0.6996 2.0323 -0.7987
C -0.3312 -1.2575 -0.9332
H -1.6476 -1.0514 0.7558
C 0.3179 -0.6084 1.3969
O 0.9819 -1.0718 2.2903
H -2.2022 0.4314 -1.7108
O -1.5546 0.8407 -1.1339
SMILES: N#C[C@H]1C[C@H](O)CCC1=O

19
C7H9NO2
H -2.1930 2.1910 0.4785
N -0.9446 -3.5152 1.3203
C -1.0097 -0.1207 0.6228
C 1.5347 0.1637 -0.8397
C -0.6769 1.1424 -0.1596
C -0.3372 -1.3500 -0.0146
O -1.2389 2.2880 0.4532
H -2.0883 -0.2789 0.6580
C -0.6484 -2.5702 0.7247
C 1.1736 -1.1182 -0.1297
O 1.9833 -1.8867 0.3229
H 2.6154 0.2750 -0.8147
H 1.1770 1.5161 0.8116
H -0.6587 -0.0028 1.6493
H 1.2255 0.0643 -1.8846
H -1.0559 1.0382 -1.1853
H -0.7183 -1.4675 -1.0340
C 0.8221 1.3619 -0.2093
H 1.0383 2.2696 -0.7697
SMILES: N#C[C@H]1C[C@@H](O)CCC1=O

20
C7H8N2O3
H -1.5789 -1.0857 1.0596
N -0.7749 1.9984 -0.0954
H -0.2850 0.3670 -2.1928
H -1.7146 0.4840 1.8422
C -1.1750 0.5441 -0.2362
C -1.1210 -0.0989 1.1425
C 0.3206 -0.2386 1.6360
O 0.2053 2.3999 -0.7052
C 1.1225 -0.4516 -0.7718
H -0.8047 -1.1388 -1.4503
C 1.8147 -1.3235 -1.7171
H 0.3632 -0.7433 2.5974
O 1.7424 -2.0325 0.9314
H 0.7696 0.7527 1.7485
C -0.3175 -0.1821 -1.2551
N 2.3194 -2.0025 -2.5042
H -2.2053 0.5994 -0.5819
O -1.4711 2.6777 0.6385
C 1.1397 -1.0297 0.6451
H 1.6507 0.5038 -0.7312
SMILES: N#C[C@H]1C[C@H]([N+](=O)[O-])CCC1=O

20
C7H8N2O3
H -2.2806 -0.4714 -0.9476
C 0.9913 0.8014 0.8718
H -0.2723 0.8306 -1.6147
C -0.2842 0.5371 1.6819
N -0.0251 -1.1067 -2.2765
N 3.1547 0.7127 2.3385
H 1.9804 0.0453 -0.8972
H 1.2330 -1.2057 0.0958
O -0.2714 0.3797 2.8749
C -1.3912 -0.4974 -0.3192
H -2.3699 0.2124 1.4914
H -1.2761 -1.5141 0.0570
H -1.7273 1.4899 0.4542
O 0.1297 -2.2836 -1.9919
C 1.1058 -0.1963 -0.2950
H 0.9024 1.8128 0.4623
C -1.5406 0.4851 0.8444
O -0.0835 -0.6508 -3.4072
C -0.1599 -0.1402 -1.1355
C 2.1847 0.7591 1.7127
SMILES: N#C[C@H]1C[C@@H]([N+](=O)[O-])CCC1=O